Isomers (computed, isolated molecules, 298.15 K)

C10H17F (±0.9 kJ/mol)

isomer: relative enthalpy (kJ/mol)
F[C@@H]1CCC[C@@H]2CCCC[C@@H]21: 17
F[C@@H]1CCC[C@H]2CCCC[C@H]21: 11
F[C@@H]1CCC[C@H]2CCCC[C@@H]21: 1
F[C@@H]1CCC[C@@H]2CCCC[C@H]21: 0

C3H5FO3 (±1.4 kJ/mol)

O=C(CO)[C@@H](O)F: 38
O=C(O)COCF: 4
COC(=O)[C@@H](O)F: 0

C10H9NO2 (±2 kJ/mol)

O=[N+]([O-])C=C=CCc1ccccc1: 354
C=C=CCc1ccc([N+](=O)[O-])cc1: 344
CC=C=Cc1ccc([N+](=O)[O-])cc1: 324
CC(=O)OC=C=Cc1ccncc1: 88
N#CCCC(=O)/C=C/c1ccco1: 55
O=C(O)C=C=CCc1ccncc1: 47
O=C(O)CC=C=Cc1ccncc1: 41
N#Cc1ccc(/C=C(\O)CO)cc1: 0